## Computed vibrations (gas phase, harmonic)

### CSc1ncc(-c2ccccc2)cn1, C11H10N2S

Harmonic vibrations (cm^-1): 47, 60, 86, 101, 153, 180, 192, 260, 310, 371, 406, 413, 421, 493, 509, 557, 626, 652, 681, 710, 747, 771, 794, 813, 859, 930, 966, 983, 990, 993, 997, 1007, 1010, 1020, 1052, 1081, 1102, 1174, 1194, 1202, 1231, 1275, 1308, 1331, 1356, 1362, 1403, 1441, 1467, 1480, 1483, 1537, 1570, 1628, 1633, 1654, 3061, 3158, 3165, 3165, 3167, 3178, 3180, 3191, 3199, 3211
Zero-point energy: 116.9 kcal/mol
Entropy at 298.15 K (vibrations below 60 cm^-1 counted as 60): 459.3 J/(mol K)
Rotational constants (GHz): 2.425, 0.263, 0.243

### CCO[C@]12CCC[C@H](OC)[C@@H]1CCC[C@H](/C=N\O)[C@H]2CC, C17H31NO3

Harmonic vibrations (cm^-1): 44, 58, 60, 79, 83, 106, 114, 133, 149, 152, 166, 183, 190, 210, 216, 234, 245, 257, 275, 287, 294, 312, 323, 332, 337, 374, 393, 417, 433, 444, 478, 487, 508, 524, 562, 597, 628, 696, 728, 768, 784, 801, 830, 832, 843, 868, 894, 902, 919, 922, 931, 934, 936, 978, 1001, 1023, 1030, 1049, 1061, 1088, 1096, 1098, 1106, 1117, 1126, 1130, 1138, 1149, 1154, 1165, 1183, 1184, 1189, 1194, 1210, 1225, 1227, 1244, 1266, 1272, 1298, 1304, 1312, 1318, 1332, 1336, 1339, 1342, 1354, 1366, 1374, 1378, 1385, 1387, 1392, 1393, 1397, 1401, 1405, 1410, 1414, 1416, 1434, 1478, 1486, 1489, 1490, 1492, 1494, 1501, 1501, 1502, 1507, 1508, 1512, 1514, 1519, 1525, 1707, 2938, 2990, 3000, 3008, 3010, 3013, 3024, 3030, 3033, 3042, 3046, 3048, 3053, 3055, 3056, 3060, 3064, 3071, 3080, 3091, 3092, 3104, 3106, 3108, 3112, 3121, 3123, 3130, 3131, 3155, 3842
Zero-point energy: 295.1 kcal/mol
Entropy at 298.15 K (vibrations below 60 cm^-1 counted as 60): 637.5 J/(mol K)
Rotational constants (GHz): 0.469, 0.230, 0.217